Calculated electron affinities of radicals (isolated molecules, 298.15 K, ±0.02 eV)

radical: anion; electron affinity (eV)
- C=C[C](N=C=O)C(=O)OC: C=C[C-](N=C=O)C(=O)OC; 1.969
- C[C](C)C#[N+][O-]: C[C-](C)C#[N+][O-]; 1.307